## Electron affinities of radicals (computed, gas phase, 298.15 K, machine-learned potential, ±3 kJ/mol)

radical: anion; electron affinity (kJ/mol)
[CH2]S(=O)(=O)c1cccc(C(=O)OCOC)c1: [CH2-]S(=O)(=O)c1cccc(C(=O)OCOC)c1; 248.8